**Calculated vibrations (isolated molecules, harmonic)**

CC(=O)N[C@H]1C[N@@]1Oc1ccccc1, C10H12N2O2

Vibrational wavenumbers, cm⁻¹: 28, 54, 66, 92, 108, 126, 205, 220, 300, 338, 381, 403, 418, 450, 499, 518, 593, 600, 619, 634, 679, 703, 721, 764, 812, 835, 837, 905, 908, 959, 980, 998, 1003, 1015, 1037, 1045, 1060, 1084, 1102, 1128, 1162, 1170, 1188, 1208, 1252, 1264, 1286, 1332, 1353, 1383, 1410, 1476, 1491, 1493, 1495, 1525, 1554, 1641, 1647, 1774, 3044, 3121, 3144, 3170, 3184, 3193, 3202, 3211, 3224, 3240, 3243, 3638
Zero-point energy: 550 kJ/mol
Entropy at 298.15 K (vibrations below 60 cm^-1 counted as 60): 472.3 J/(mol K)
Rotational constants (GHz): 0.993, 0.620, 0.476

OCCc1c[nH]c(/N=N/c2ccnc3c2CCO3)n1, C12H13N5O2

Vibrational wavenumbers, cm⁻¹: 16, 43, 51, 54, 86, 107, 129, 177, 186, 192, 253, 260, 287, 332, 340, 390, 448, 491, 524, 548, 562, 591, 614, 618, 646, 650, 683, 708, 734, 748, 768, 784, 821, 837, 858, 879, 892, 945, 972, 980, 1008, 1039, 1046, 1071, 1078, 1084, 1100, 1101, 1107, 1192, 1207, 1220, 1231, 1246, 1255, 1266, 1273, 1312, 1321, 1348, 1354, 1386, 1393, 1398, 1451, 1466, 1476, 1480, 1484, 1498, 1504, 1518, 1534, 1536, 1595, 1632, 1641, 2999, 3042, 3067, 3069, 3091, 3098, 3120, 3142, 3189, 3219, 3275, 3657, 3724
Zero-point energy: 662 kJ/mol
Entropy at 298.15 K (vibrations below 60 cm^-1 counted as 60): 538.9 J/(mol K)
Rotational constants (GHz): 0.850, 0.170, 0.143

CC[C@H](F)C(=O)OC, C5H9FO2

Vibrational wavenumbers, cm⁻¹: 39, 91, 142, 158, 200, 223, 230, 333, 339, 478, 546, 629, 772, 817, 868, 909, 1002, 1043, 1102, 1123, 1164, 1186, 1222, 1296, 1319, 1343, 1380, 1398, 1426, 1480, 1484, 1498, 1507, 1511, 1513, 1792, 3045, 3062, 3068, 3080, 3106, 3124, 3136, 3151, 3186
Zero-point energy: 368 kJ/mol
Entropy at 298.15 K (vibrations below 60 cm^-1 counted as 60): 391.5 J/(mol K)
Rotational constants (GHz): 3.032, 1.448, 1.319

C#Cc1coc(C(=O)n2ncc(C(=O)OC=C)c2S(N)(=O)=O)n1, C12H8N4O6S

Vibrational wavenumbers, cm⁻¹: 20, 38, 46, 49, 73, 78, 91, 96, 113, 124, 143, 160, 171, 204, 228, 247, 259, 267, 310, 336, 355, 381, 405, 443, 447, 471, 483, 506, 532, 547, 601, 614, 636, 647, 649, 673, 681, 690, 692, 714, 748, 784, 787, 813, 846, 896, 901, 903, 922, 928, 982, 996, 1008, 1036, 1097, 1134, 1164, 1166, 1195, 1219, 1224, 1255, 1277, 1287, 1322, 1385, 1404, 1413, 1428, 1436, 1459, 1569, 1586, 1590, 1604, 1701, 1777, 1820, 2188, 3177, 3244, 3268, 3280, 3306, 3459, 3470, 3583
Zero-point energy: 534 kJ/mol
Entropy at 298.15 K (vibrations below 60 cm^-1 counted as 60): 631.7 J/(mol K)
Rotational constants (GHz): 0.429, 0.161, 0.147

O=[N+]([O-])c1cccc(C2CCC2)c1, C10H11NO2

Vibrational wavenumbers, cm⁻¹: 36, 49, 91, 109, 181, 190, 288, 313, 361, 396, 434, 506, 554, 562, 644, 691, 698, 748, 774, 791, 823, 864, 914, 916, 940, 949, 956, 959, 1003, 1017, 1034, 1044, 1095, 1120, 1138, 1182, 1207, 1234, 1253, 1257, 1261, 1275, 1286, 1301, 1342, 1385, 1397, 1475, 1485, 1493, 1515, 1524, 1592, 1630, 1669, 3059, 3061, 3067, 3072, 3121, 3124, 3139, 3180, 3206, 3220, 3241
Zero-point energy: 511 kJ/mol
Entropy at 298.15 K (vibrations below 60 cm^-1 counted as 60): 437.0 J/(mol K)
Rotational constants (GHz): 1.465, 0.495, 0.393

COC(=O)[C@H]1N[C@@H]1CC(C)=O, C7H11NO3

Vibrational wavenumbers, cm⁻¹: 26, 42, 73, 85, 100, 139, 160, 204, 241, 290, 327, 393, 422, 449, 476, 600, 722, 764, 809, 840, 885, 906, 929, 971, 1018, 1037, 1059, 1078, 1138, 1184, 1187, 1189, 1197, 1220, 1263, 1286, 1298, 1359, 1393, 1403, 1455, 1474, 1479, 1487, 1497, 1502, 1508, 1774, 1782, 3034, 3046, 3068, 3077, 3115, 3152, 3165, 3168, 3184, 3198, 3486
Zero-point energy: 471 kJ/mol
Entropy at 298.15 K (vibrations below 60 cm^-1 counted as 60): 460.4 J/(mol K)
Rotational constants (GHz): 2.069, 0.577, 0.490